## Electron affinities of radicals (calculated, gas phase, 298.15 K, machine-learned potential, ±1.9 kJ/mol)

radical: anion, electron affinity (kJ/mol)
[CH2]C(=O)c1c[nH]cn1: [CH2-]C(=O)c1c[nH]cn1, 166.4
CC(=O)C1=C[N]C=N1: CC(=O)c1c[n-]cn1, 313.6